# Calculated geometry (isolated molecules, Å, at the energy minimum)

## O[C@H]1CCCC[C@]2(F)CC[C@H](C(F)(F)F)[C@H]2C1, C12H18F4O

35
O[C@H]1CCCC[C@]2(F)CC[C@H](C(F)(F)F)[C@H]2C1
O 0.67 1.29 -3.14
C 1.00 0.69 -1.89
C 1.39 1.82 -0.96
C 0.33 2.87 -0.64
C -0.89 2.42 0.16
C -0.61 1.48 1.34
C -0.85 0.01 1.06
F -2.18 -0.12 0.61
C -0.73 -0.89 2.28
C -0.81 -2.31 1.71
C -0.33 -2.19 0.25
C 0.83 -3.10 -0.04
F 1.87 -2.86 0.78
F 1.29 -2.95 -1.29
F 0.50 -4.38 0.11
C 0.02 -0.70 0.02
C -0.14 -0.21 -1.42
H 0.43 0.59 -3.76
H 1.89 0.06 -2.02
H 1.78 1.39 -0.04
H 2.24 2.33 -1.43
H 0.83 3.66 -0.08
H -0.00 3.33 -1.58
H -1.37 3.32 0.55
H -1.64 1.96 -0.49
H -1.27 1.74 2.17
H 0.41 1.61 1.71
H -1.50 -0.67 3.01
H 0.24 -0.71 2.75
H -0.21 -3.01 2.28
H -1.84 -2.67 1.73
H -1.13 -2.48 -0.44
H 1.06 -0.57 0.34
H -0.18 -1.07 -2.09
H -1.09 0.31 -1.53

Rotational constants (GHz): 0.684, 0.365, 0.278

## O[C@H]1CCCC[C@]2(F)CC[C@H](C(F)(F)F)[C@@H]2C1, C12H18F4O

35
O[C@H]1CCCC[C@]2(F)CC[C@H](C(F)(F)F)[C@@H]2C1
O -0.43 2.06 1.95
C -1.35 1.28 1.20
C -1.71 2.10 -0.03
C -0.55 2.46 -0.96
C -0.44 1.60 -2.22
C -0.57 0.09 -2.02
C 0.48 -0.58 -1.17
F 1.73 -0.26 -1.73
C 0.37 -2.11 -1.18
C 0.96 -2.60 0.16
C 1.50 -1.33 0.82
C 1.69 -1.44 2.31
F 1.87 -0.24 2.87
F 2.77 -2.18 2.60
F 0.66 -2.01 2.95
C 0.57 -0.20 0.32
C -0.81 -0.14 1.00
H -0.13 1.56 2.71
H -2.28 1.17 1.78
H -2.50 1.59 -0.58
H -2.15 3.02 0.36
H 0.38 2.46 -0.40
H -0.67 3.49 -1.29
H 0.51 1.80 -2.71
H -1.22 1.90 -2.91
H -1.55 -0.15 -1.60
H -0.54 -0.39 -3.00
H 0.90 -2.49 -2.05
H -0.68 -2.40 -1.27
H 1.74 -3.35 0.02
H 0.19 -3.05 0.78
H 2.49 -1.11 0.43
H 1.07 0.76 0.43
H -1.55 -0.73 0.45
H -0.75 -0.58 1.99

Rotational constants (GHz): 0.691, 0.385, 0.294